# Bonds broken and formed, computed (gas phase, 298.15 K, bond dissociation enthalpies in kJ/mol, machine-learned potential, ±2 kJ/mol)

NCC(=O)Nc1cccc(N)c1 + F → NCC(=O)Nc1cccc(F)c1 + N; broken C-N in NCC(=O)Nc1cccc(N)c1 437, F-H in F 570; formed C-F in NCC(=O)Nc1cccc(F)c1 530, N-H in N 449; ΔH 1007 - 979 = 28 kJ/mol